**Conformers of CC(=O)C[C@@H](N)C[C@@H]1CO1, calculated (gas phase, atoms numbered as in the SMILES, hydrogens last, from a machine-learned potential, ±0.4 kJ/mol)**

conformer: shape | energy above the lowest (kJ/mol)
1: C1-C2-C4-C5 -179°; C2-C4-C5-N6 66°; C4-C5-N6-H17 -64°; C4-C5-C7-C8 -56°; C5-C7-C8-C9 153°; hydrogen bond N6-H···O3 2.30 Å | 0.00
2: C1-C2-C4-C5 156°; C2-C4-C5-N6 180°; C4-C5-N6-H17 -55°; C4-C5-C7-C8 -52°; C5-C7-C8-C9 149° | 0.70
3: C1-C2-C4-C5 174°; C2-C4-C5-N6 171°; C4-C5-N6-H17 -73°; C4-C5-C7-C8 167°; C5-C7-C8-C9 142°; hydrogen bond N6-H···O10 2.22 Å | 4.22
4: C1-C2-C4-C5 179°; C2-C4-C5-N6 65°; C4-C5-N6-H17 -68°; C4-C5-C7-C8 66°; C5-C7-C8-C9 139°; hydrogen bond N6-H···O3 2.26 Å | 4.81
5: C1-C2-C4-C5 -172°; C2-C4-C5-N6 63°; C4-C5-N6-H17 -70°; C4-C5-C7-C8 65°; C5-C7-C8-C9 -99° | 4.86